Isomers (calculated, isolated molecules, 298.15 K)

C13H20N6O2S (±1.3 kJ/mol):

| isomer | relative enthalpy (kJ/mol) |
| --- | --- |
| O=C(OC1CCSCC1)[C@H]1CCN[C@@H](/C=N/c2nn[nH]n2)C1 | 21 |
| O=C(OC1CCSCC1)[C@H]1CCN[C@@H](/C=N\c2nn[nH]n2)C1 | 6 |
| O=C(OC1CCSCC1)[C@H]1CCN[C@H](/C=N/c2nn[nH]n2)C1 | 0 |
| O=C(OC1CCSCC1)[C@H]1CCN[C@H](/C=N\c2nn[nH]n2)C1 | 21 |

C11H16ClF3O4 (±1.2 kJ/mol):

| isomer | relative enthalpy (kJ/mol) |
| --- | --- |
| COC(=O)[C@H](Cl)O[C@@H]1CCCCC[C@@H]1OC(F)(F)F | 3 |
| COC(=O)[C@H](Cl)O[C@@H]1CCCCC[C@H]1OC(F)(F)F | 0 |
| COC(=O)[C@H](Cl)O[C@H]1CCCCC[C@@H]1OC(F)(F)F | 7 |
| COC(=O)[C@H](Cl)O[C@H]1CCCCC[C@H]1OC(F)(F)F | 9 |

C8H14O2S (±0.9 kJ/mol):

| isomer | relative enthalpy (kJ/mol) |
| --- | --- |
| CS[C@H]1CCC[C@@H](C(=O)O)C1 | 0 |
| CS[C@H]1CCC[C@H](C(=O)O)C1 | 0 |

C13H13NO4 (±3 kJ/mol):

| isomer | relative enthalpy (kJ/mol) |
| --- | --- |
| CC(=O)C/C=C/C(=O)Cc1ccc([N+](=O)[O-])cc1 | 0 |
| C=C(C)/C=C/C(=O)OCc1ccc([N+](=O)[O-])cc1 | 7 |

C15H20F2N2O3Si (±1.4 kJ/mol):

| isomer | relative enthalpy (kJ/mol) |
| --- | --- |
| C[Si](C)(C)[C@H]1C[C@@H](NC(=O)c2ccc([N+](=O)[O-])cc2)[C@@H]1C(F)F | 0 |
| C[Si](C)(C)[C@H]1C[C@H](NC(=O)c2ccc([N+](=O)[O-])cc2)[C@@H]1C(F)F | 4 |
| C[Si](C)(C)[C@H]1C[C@@H](NC(=O)c2ccc([N+](=O)[O-])cc2)[C@H]1C(F)F | 12 |
| C[Si](C)(C)[C@H]1C[C@H](NC(=O)c2ccc([N+](=O)[O-])cc2)[C@H]1C(F)F | 8 |

C16H27N3 (±1.2 kJ/mol):

| isomer | relative enthalpy (kJ/mol) |
| --- | --- |
| Cc1c(C(C)C)c(CC/C=N\[C@H]2CCCN2)cn1C | 13 |
| Cc1c(C(C)C)c(CC/C=N/[C@H]2CCCN2)cn1C | 0 |

C4H9NO3S (±1.7 kJ/mol):

| isomer | relative enthalpy (kJ/mol) |
| --- | --- |
| CSCOC(=O)NCO | 0 |
| COCOC(=O)NCS | 32 |
| O=C(O)[C@H](S)NCCO | 33 |

C14H25N5O4S (±4 kJ/mol):

| isomer | relative enthalpy (kJ/mol) |
| --- | --- |
| CN(CN)[C@]12C[C@@H](S(N)(=O)=O)[C@@H](CNc3ccc[nH]3)O[C@H]1CCO2 | 28 |
| CO[C@H]1NCC[C@H]([C@H](CNc2ncncc2O)[C@@H](O)COCN)S1 | 0 |
| CO[C@H]1C[C@@H]2NCC[C@H](O)[C@H]2C[C@]1(O)CNc1nsnc1N(C)O | 78 |